Bond strengths, calculated (gas phase, 298.15 K, from a machine-learned potential, ±0.5 kcal/mol):

C#CC1CCN(C(C)=O)C(=O)C1:

bond: radicals formed | bond dissociation enthalpy (kcal/mol)
C-H: [C]#CC1CCN(C(C)=O)C(=O)C1 + [H] (hydrogen atom) | 133.5
C-C: [C]#C + CC(=O)N1CC[CH]CC1=O | 121.7
C-H: C#CC1[CH]CN(C(C)=O)C(=O)C1 + [H] (hydrogen atom) | 100.3
C-H: C#CC1CCN(C([CH2])=O)C(=O)C1 + [H] (hydrogen atom) | 97.7
C-N: C#CC1CC[N]C(=O)C1 + C[C]=O (acetyl radical) | 95.7
C-H: C#CC1C[CH]N(C(C)=O)C(=O)C1 + [H] (hydrogen atom) | 94.0
C-H: C#CC1[CH]C(=O)N(C(C)=O)CC1 + [H] (hydrogen atom) | 93.6
C-C: C#CC1CCN([C]=O)C(=O)C1 + [CH3] (methyl radical) | 88.5
C-H: C#C[C]1CCN(C(C)=O)C(=O)C1 + [H] (hydrogen atom) | 85.8

C#CC1CCN(C(C)C)C(=O)C1:

C-H: [C]#CC1CCN(C(C)C)C(=O)C1 + [H] (hydrogen atom) | 133.2
C-C: [C]#C + CC(C)N1CC[CH]CC1=O | 122.7
C-H: C#CC1CCN(C([CH2])C)C(=O)C1 + [H] (hydrogen atom) | 101.3
C-H: C#CC1[CH]CN(C(C)C)C(=O)C1 + [H] (hydrogen atom) | 100.6
C-H: C#CC1CCN([C](C)C)C(=O)C1 + [H] (hydrogen atom) | 96.1
C-H: C#CC1[CH]C(=O)N(C(C)C)CC1 + [H] (hydrogen atom) | 95.0
C-N: C#CC1CC[N]C(=O)C1 + C[CH]C (isopropyl radical) | 91.8
C-H: C#CC1C[CH]N(C(C)C)C(=O)C1 + [H] (hydrogen atom) | 90.5
C-H: C#C[C]1CCN(C(C)C)C(=O)C1 + [H] (hydrogen atom) | 86.5
C-C: C#CC1CCN([CH]C)C(=O)C1 + [CH3] (methyl radical) | 83.6

C#CC1CCN(C(F)(F)F)C(=O)C1:

C-H: [C]#CC1CCN(C(F)(F)F)C(=O)C1 + [H] (hydrogen atom) | 133.6
C-F: C#CC1CCN([C](F)F)C(=O)C1 + [F] (fluorine atom) | 124.4
C-C: [C]#C + O=C1C[CH]CCN1C(F)(F)F | 123.7
C-H: C#CC1[CH]CN(C(F)(F)F)C(=O)C1 + [H] (hydrogen atom) | 101.4
C-N: C#CC1CC[N]C(=O)C1 + F[C](F)F | 99.0
C-H: C#CC1[CH]C(=O)N(C(F)(F)F)CC1 + [H] (hydrogen atom) | 94.9
C-H: C#CC1C[CH]N(C(F)(F)F)C(=O)C1 + [H] (hydrogen atom) | 94.0
C-H: C#C[C]1CCN(C(F)(F)F)C(=O)C1 + [H] (hydrogen atom) | 87.3

C#CC1CCN(C)C(=O)C1:

C-H: [C]#CC1CCN(C)C(=O)C1 + [H] (hydrogen atom) | 133.2
C-C: [C]#C + CN1CC[CH]CC1=O | 123.6
C-H: C#CC1[CH]CN(C)C(=O)C1 + [H] (hydrogen atom) | 100.5
C-H: C#CC1[CH]C(=O)N(C)CC1 + [H] (hydrogen atom) | 95.3
C-H: C#CC1CCN([CH2])C(=O)C1 + [H] (hydrogen atom) | 93.7
C-N: C#CC1CC[N]C(=O)C1 + [CH3] (methyl radical) | 92.4
C-H: C#CC1C[CH]N(C)C(=O)C1 + [H] (hydrogen atom) | 90.8
C-H: C#C[C]1CCN(C)C(=O)C1 + [H] (hydrogen atom) | 87.2